## Computed bond dissociation enthalpies (gas phase, 298.15 K, machine-learned potential, ±0.6 kcal/mol)

### CNCN(C)C

bond: radicals formed; bond dissociation enthalpy (kcal/mol)
- C-N: [CH3] + CN(C)C[NH]; 81.7
- C-N: C[NH] + [CH2]N(C)C; 76.7
- C-N: [CH2]NC + C[N]C; 74.2
- C-N: C[N]CNC + [CH3]; 78.1
- C-H: [CH2]NCN(C)C + [H]; 92.5
- N-H: C[N]CN(C)C + [H]; 94.4
- C-H: CN[CH]N(C)C + [H]; 91.5
- C-H: [CH2]N(C)CNC + [H]; 92.3

### CC(=O)NS(=O)(=O)C1OC1(N)N(C#Cc1cnon1)C(O)O

- C-C: [CH3] + NC1(N(C#Cc2cnon2)C(O)O)OC1S(=O)(=O)N[C]=O; 90.9
- C-N: C[C]=O + [NH]S(=O)(=O)C1OC1(N)N(C#Cc1cnon1)C(O)O; 95.2
- N-S: CC([NH])=O + NC1(N(C#Cc2cnon2)C(O)O)OC1[S](=O)=O; 80.4
- C-S: CC(=O)N[S](=O)=O + NC1(N(C#Cc2cnon2)C(O)O)[CH]O1; 76.8
- C-N: CC(=O)NS(=O)(=O)C1O[C]1N(C#Cc1cnon1)C(O)O + [NH2]; 95.6
- C-N: CC(=O)NS(=O)(=O)C1O[C]1N + OC(O)[N]C#Cc1cnon1; 77.3
- C-N: CC(=O)NS(=O)(=O)C1OC1(N)[N]C(O)O + [C]#Cc1cnon1; 120.4
- C-C: [C]#CN(C(O)O)C1(N)OC1S(=O)(=O)NC(C)=O + [c]1cnon1; 132.4
- C-N: CC(=O)NS(=O)(=O)C1OC1(N)[N]C#Cc1cnon1 + O[CH]O; 74.6
- C-O: CC(=O)NS(=O)(=O)C1OC1(N)N(C#Cc1cnon1)[CH]O + [OH]; 97.6
- C-H: [CH2]C(=O)NS(=O)(=O)C1OC1(N)N(C#Cc1cnon1)C(O)O + [H]; 98.5
- N-H: CC(=O)[N]S(=O)(=O)C1OC1(N)N(C#Cc1cnon1)C(O)O + [H]; 110.9
- C-H: CC(=O)NS(=O)(=O)[C]1OC1(N)N(C#Cc1cnon1)C(O)O + [H]; 99.7
- N-H: CC(=O)NS(=O)(=O)C1OC1([NH])N(C#Cc1cnon1)C(O)O + [H]; 103.1
- C-H: CC(=O)NS(=O)(=O)C1OC1(N)N(C#Cc1[c]non1)C(O)O + [H]; 120.8
- C-H: CC(=O)NS(=O)(=O)C1OC1(N)N(C#Cc1cnon1)[C](O)O + [H]; 95.5
- O-H: CC(=O)NS(=O)(=O)C1OC1(N)N(C#Cc1cnon1)C([O])O + [H]; 109.9

### O=C(O)C1CCCC(C(F)(F)F)C1

- C-O: O=[C]C1CCCC(C(F)(F)F)C1 + [OH]; 109.3
- C-C: O=[C]O + FC(F)(F)C1C[CH]CCC1; 91.5
- C-C: O=C(O)C1C[CH]CCC1 + F[C](F)F; 100.5
- C-F: O=C(O)C1CCCC([C](F)F)C1 + [F]; 128.0
- O-H: [O]C(=O)C1CCCC(C(F)(F)F)C1 + [H]; 109.5
- C-H: O=C(O)[C]1CCCC(C(F)(F)F)C1 + [H]; 91.2
- C-H: O=C(O)C1[CH]CCC(C(F)(F)F)C1 + [H]; 99.7
- C-H: O=C(O)C1C[CH]CC(C(F)(F)F)C1 + [H]; 99.4
- C-H: O=C(O)C1CC[CH]C(C(F)(F)F)C1 + [H]; 100.4
- C-H: O=C(O)C1CCC[C](C(F)(F)F)C1 + [H]; 99.6
- C-H: O=C(O)C1[CH]C(C(F)(F)F)CCC1 + [H]; 100.7

### NCCC=Cc1cccc(CO)c1

- C-N: [NH2] + [CH2]CC=Cc1cccc(CO)c1; 86.5
- C-C: [CH2]N + [CH2]C=Cc1cccc(CO)c1; 64.0
- C-C: [CH2]CN + [CH]=Cc1cccc(CO)c1; 102.9
- C-C: [CH]=CCCN + OCc1c[c]ccc1; 116.7
- C-C: NCCC=Cc1c[c]ccc1 + [CH2]O; 99.0
- C-O: [CH2]c1cccc(C=CCCN)c1 + [OH]; 81.6
- N-H: [NH]CCC=Cc1cccc(CO)c1 + [H]; 100.5
- C-H: N[CH]CC=Cc1cccc(CO)c1 + [H]; 91.7
- C-H: NC[CH]C=Cc1cccc(CO)c1 + [H]; 82.5
- C-H: NCC[C]=Cc1cccc(CO)c1 + [H]; 107.9
- C-H: NCCC=[C]c1cccc(CO)c1 + [H]; 104.1
- C-H: NCCC=Cc1[c]ccc(CO)c1 + [H]; 112.3
- C-H: NCCC=Cc1c[c]cc(CO)c1 + [H]; 112.5
- C-H: NCCC=Cc1cc[c]c(CO)c1 + [H]; 113.0
- C-H: NCCC=Cc1cccc([CH]O)c1 + [H]; 83.6
- O-H: NCCC=Cc1cccc(C[O])c1 + [H]; 104.8
- C-H: NCCC=Cc1[c]c(CO)ccc1 + [H]; 112.7

### FC(F)(F)c1ccc(-c2cccc(CCl)c2)cc1

- C-F: [F] + F[C](F)c1ccc(-c2cccc(CCl)c2)cc1; 118.5
- C-C: F[C](F)F + ClCc1cccc(-c2cc[c]cc2)c1; 110.8
- C-C: FC(F)(F)c1cc[c]cc1 + ClCc1c[c]ccc1; 118.7
- C-C: FC(F)(F)c1ccc(-c2c[c]ccc2)cc1 + [CH2]Cl; 100.8
- C-Cl: [CH2]c1cccc(-c2ccc(C(F)(F)F)cc2)c1 + [Cl]; 71.6
- C-H: FC(F)(F)c1[c]cc(-c2cccc(CCl)c2)cc1 + [H]; 114.1
- C-H: FC(F)(F)c1c[c]c(-c2cccc(CCl)c2)cc1 + [H]; 113.2
- C-H: FC(F)(F)c1ccc(-c2[c]ccc(CCl)c2)cc1 + [H]; 112.9
- C-H: FC(F)(F)c1ccc(-c2c[c]cc(CCl)c2)cc1 + [H]; 113.0
- C-H: FC(F)(F)c1ccc(-c2cc[c]c(CCl)c2)cc1 + [H]; 113.5
- C-H: FC(F)(F)c1ccc(-c2cccc([CH]Cl)c2)cc1 + [H]; 86.4
- C-H: FC(F)(F)c1ccc(-c2[c]c(CCl)ccc2)cc1 + [H]; 113.1

### OC(Cl)Cc1ccccc1

- C-O: [OH] + Cl[CH]Cc1ccccc1; 97.2
- C-Cl: O[CH]Cc1ccccc1 + [Cl]; 84.3
- C-C: O[CH]Cl + [CH2]c1ccccc1; 76.9
- C-C: [CH2]C(O)Cl + [c]1ccccc1; 103.8
- O-H: [O]C(Cl)Cc1ccccc1 + [H]; 106.6
- C-H: O[C](Cl)Cc1ccccc1 + [H]; 95.9
- C-H: OC(Cl)[CH]c1ccccc1 + [H]; 91.2
- C-H: OC(Cl)Cc1[c]cccc1 + [H]; 112.4
- C-H: OC(Cl)Cc1c[c]ccc1 + [H]; 112.8
- C-H: OC(Cl)Cc1cc[c]cc1 + [H]; 113.0

### COc1cccc(C(=O)CC(N)=O)c1

- C-O: [CH3] + NC(=O)CC(=O)c1cccc([O])c1; 67.7
- C-O: C[O] + NC(=O)CC(=O)c1c[c]ccc1; 102.8
- C-C: COc1c[c]ccc1 + NC(=O)C[C]=O; 100.0
- C-C: COc1cccc([C]=O)c1 + [CH2]C(N)=O; 81.9
- C-C: [CH2]C(=O)c1cccc(OC)c1 + N[C]=O; 82.6
- C-N: COc1cccc(C(=O)C[C]=O)c1 + [NH2]; 101.4
- C-H: [CH2]Oc1cccc(C(=O)CC(N)=O)c1 + [H]; 98.2
- C-H: COc1[c]ccc(C(=O)CC(N)=O)c1 + [H]; 113.7
- C-H: COc1c[c]cc(C(=O)CC(N)=O)c1 + [H]; 112.7
- C-H: COc1cc[c]c(C(=O)CC(N)=O)c1 + [H]; 113.1
- C-H: COc1cccc(C(=O)[CH]C(N)=O)c1 + [H]; 92.1
- N-H: COc1cccc(C(=O)CC([NH])=O)c1 + [H]; 114.2
- C-H: COc1[c]c(C(=O)CC(N)=O)ccc1 + [H]; 112.7

### CC(=O)Nc1ccccc1O

- C-C: [CH3] + O=[C]Nc1ccccc1O; 90.5
- C-N: C[C]=O + [NH]c1ccccc1O; 78.9
- C-N: CC([NH])=O + Oc1[c]cccc1; 113.5
- C-O: CC(=O)Nc1[c]cccc1 + [OH]; 115.1
- C-H: [CH2]C(=O)Nc1ccccc1O + [H]; 98.0
- N-H: CC(=O)[N]c1ccccc1O + [H]; 93.9
- C-H: CC(=O)Nc1[c]cccc1O + [H]; 112.7
- C-H: CC(=O)Nc1c[c]ccc1O + [H]; 113.9
- C-H: CC(=O)Nc1cc[c]cc1O + [H]; 113.1
- C-H: CC(=O)Nc1ccc[c]c1O + [H]; 114.8
- O-H: CC(=O)Nc1ccccc1[O] + [H]; 82.1